Computed tautomeric equilibria (isolated molecules, 298.15 K, machine-learned potential, ±0.02 eV)

tautomer A                           tautomer B                           ΔH (A to B) (eV)  ΔG (A to B) (eV)  B at equilibrium (%)
C#CCC(C=C)NC=C                       C#CCC(C=C)N=CC                       -0.234            -0.270            >99
C#CCC=CNC(C=C)Oc1ccccc1              C#CCCC=NC(C=C)Oc1ccccc1              -0.152            -0.138            >99
C=CC(Br)NC=CCc1ccccc1                C=CC(Br)N=CCCc1ccccc1                0.035             0.035             21
C=CC(C#CC)NC=CC1CCC1                 C=CC(C#CC)N=CCC1CCC1                 -0.107            -0.117            99
C=CC(C#CC)NC=Cc1ccco1                C=CC(C#CC)N=CCc1ccco1                0.144             0.118             <1
C=CC(C#N)NC=CC(C)C                   C=CC(C#N)N=CCC(C)C                   -0.194            -0.197            >99
C=CC(C#N)NC=Cc1ccc([N+](=O)[O-])cc1  C=CC(C#N)N=CCc1ccc([N+](=O)[O-])cc1  -0.009            -0.009            59
C=CC(C=C)NC=Cc1ccc(N)cc1             C=CC(C=C)N=CCc1ccc(N)cc1             -0.055            -0.083            96
C=CC(C=O)NC=CO                       C=CC(C=O)NCC=O                       -0.153            -0.172            >99
C=CC(C=O)NC=CO                       C=CC(=CO)NC=CO                       0.155             0.178             <1
C=CC(C=O)NC=CO                       C=CC(=CO)NCC=O                       -0.273            -0.215            >99
C=CC(CC#N)NC=CCC(=O)O                C=CC(CC#N)NC=CC=C(O)O                0.750             0.804             <1
C=CC(CC#N)NC=CCC(=O)O                C=CC(CC#N)N=CCCC(=O)O                -0.119            -0.122            >99
C=CC(CC#N)NC=CCC(=O)O                C=CC(CC#N)N=CCC=C(O)O                0.727             0.744             <1
C=CC(CC#N)NC=CCO                     C=CC(CC#N)N=CCCO                     -0.322            -0.288            >99
C=CC(CC#N)NC=CS                      C=CC(CC#N)NCC=S                      0.290             0.314             <1